Heats of reaction, computed (isolated molecules, 298.15 K, ±3 kJ/mol)

reaction                                   ΔH (kJ/mol)
O=Cc1ccnc(F)n1 + [H][H] ⇌ OCc1ccnc(F)n1    -83
O=Cc1ccnc(F)n1 + NO ⇌ ON=Cc1ccnc(F)n1 + O  -64